**Calculated bonds broken and formed (isolated molecules, 298.15 K, bond dissociation enthalpies in kcal/mol, ±0.6 kcal/mol)**

O=C(O)N1C(C(F)F)CC2CCCC21 + ClCl → Cl + O=C(O)N1C2CCCC2C(Cl)C1C(F)F
Broken: H-C in O=C(O)N1C(C(F)F)CC2CCCC21 98.6, Cl-Cl in ClCl 57.8
Formed: H-Cl in Cl 103.0, C-Cl in O=C(O)N1C2CCCC2C(Cl)C1C(F)F 80.3
ΔH = 156.4 - 183.3 = -26.9 kcal/mol

CN(CCc1ccccc1)[N+](=O)[O-] + O → OCCc1ccccc1 + CN[N+](=O)[O-]
Broken: C-N in CN(CCc1ccccc1)[N+](=O)[O-] 87.2, O-H in O 118.6
Formed: C-O in OCCc1ccccc1 95.7, N-H in CN[N+](=O)[O-] 100.2
ΔH = 205.8 - 195.9 = 9.9 kcal/mol